## Tautomeric equilibria, calculated (isolated molecules, 298.15 K, from a machine-learned potential, ±2 kJ/mol)

tautomer A	tautomer B	ΔH (A to B) (kJ/mol)	ΔG (A to B) (kJ/mol)
C=C(O)OCc1ccc([N+](=O)[O-])cc1	CC(=O)OCc1ccc([N+](=O)[O-])cc1	-110.8	-113.5
C=C(O)Oc1ccc([Si](C)(C)C)s1	CC(=O)Oc1ccc([Si](C)(C)C)s1	-108.5	-110.0